# Tautomeric equilibria (computed, isolated molecules, 298.15 K, machine-learned potential, ±0.6 kcal/mol)

| tautomer A | tautomer B | ΔH (A to B) (kcal/mol) | ΔG (A to B) (kcal/mol) |
| --- | --- | --- | --- |
| CC(=O)NCNC(=O)NCC(C)C | CC(=O)NCNC(O)=NCC(C)C | 18.0 | 18.1 |
| CC(=O)NCNC(=O)NCC(C)C | CC(O)=NCNC(=O)NCC(C)C | 11.6 | 12.5 |
| CC(=O)NCNC(=O)NCC(C)C | CC(O)=NCN=C(O)NCC(C)C | 28.9 | 30.2 |
| CC(=O)NCNC(=O)NCC(C)C | C=C(O)NCNC(O)=NCC(C)C | 46.8 | 47.1 |
| CC(=O)NCNC(=O)NCC1CC1 | CC(=O)NCN=C(O)NCC1CC1 | 13.6 | 14.3 |
| CC(=O)NCNC(=O)NCC1CC1 | C=C(O)NCN=C(O)NCC1CC1 | 41.0 | 42.8 |
| CC(=O)NCNC(=O)NCC1CC1 | CC(O)=NCNC(=O)NCC1CC1 | 17.0 | 17.5 |
| CC(=O)NCNC(=O)NCC1CC1 | CC(=O)NCNC(O)=NCC1CC1 | 17.5 | 18.1 |
| CC(=O)NCNC(=O)NCCN | C=C(O)NCN=C(O)NCCN | 43.5 | 45.2 |
| CC(=O)NCNC(=O)NCCN | CC(=O)NCNC(O)=NCCN | 13.6 | 14.3 |
| CC(=O)NCNC(=O)NCCN | CC(O)=NCN=C(O)NCCN | 28.4 | 29.9 |
| CC(=O)NCNC(=O)NCCN | C=C(O)NCNC(O)=NCCN | 43.2 | 44.6 |